**Calculated conformers (isolated molecules, atoms numbered as in the SMILES, hydrogens last, ±0.4 kJ/mol)**

**NC(=O)c1ccc2ccc(N)cc2c1**

conformer,shape,relative energy (kJ/mol)
1,H15-N1-C2-O3 158°; N1-C2-C4-C5 159°; C9-C10-N11-H21 29°,0.00
2,H15-N1-C2-O3 10°; N1-C2-C4-C5 -19°; C9-C10-N11-H21 -161°,0.20

**C1CCC(NC[C@H]2CCOC2)CC1**

conformer,shape,relative energy (kJ/mol)
1,C3-C4-N5-C6 -165°; C4-N5-C6-C7 175°; N5-C6-C7-C8 64°; N5 on C4 equatorial,0.00
2,C3-C4-N5-C6 -166°; C4-N5-C6-C7 174°; N5-C6-C7-C8 178°; N5 on C4 equatorial,0.29
3,C3-C4-N5-C6 -62°; C4-N5-C6-C7 -171°; N5-C6-C7-C8 64°; N5 on C4 equatorial,0.86
4,C3-C4-N5-C6 -173°; C4-N5-C6-C7 56°; N5-C6-C7-C8 61°; N5 on C4 equatorial,2.79
5,C3-C4-N5-C6 -171°; C4-N5-C6-C7 -105°; N5-C6-C7-C8 -177°; N5 on C4 equatorial,4.86

**C1CC([C@H]2[C@H]3CCC[C@H]32)C1**

conformer,shape,relative energy (kJ/mol)
1,C2-C3-C4-C5 90°,0.00
2,C2-C3-C4-C5 -169°,4.30
3,C2-C3-C4-C5 66°,21.61
4,C2-C3-C4-C5 -99°,24.05

**C=C/C=C(/C(=C)C)C(=O)[Si](C)(C)C**

conformer,shape,relative energy (kJ/mol)
1,C1-C2-C3-C4 178°; C3-C4-C5-C6 -168°; C3-C4-C8-O9 70°; C4-C8-Si10-C11 119°,0.00
2,C1-C2-C3-C4 -178°; C3-C4-C5-C6 -52°; C3-C4-C8-O9 -53°; C4-C8-Si10-C11 -164°,10.00

**C=C/C=C(\C(=C)C)C(=O)[Si](C)(C)C**

conformer,shape,relative energy (kJ/mol)
1,C1-C2-C3-C4 -179°; C3-C4-C5-C6 65°; C3-C4-C8-O9 -179°; C4-C8-Si10-C11 -63°,0.00
2,C1-C2-C3-C4 179°; C3-C4-C5-C6 -73°; C3-C4-C8-O9 -26°; C4-C8-Si10-C11 -177°,6.64
3,C1-C2-C3-C4 178°; C3-C4-C5-C6 104°; C3-C4-C8-O9 -5°; C4-C8-Si10-C11 -42°,7.24

**N[C@H]1CCCC[C@@H](CCO)CC1**

conformer,shape,relative energy (kJ/mol)
1,H13-N1-C2-C3 59°; C6-C7-C8-C9 -175°; C7-C8-C9-O10 55°; C8-C9-O10-H29 176°,0.00
2,H13-N1-C2-C3 53°; C6-C7-C8-C9 -175°; C7-C8-C9-O10 58°; C8-C9-O10-H29 179°,3.04
3,H13-N1-C2-C3 -65°; C6-C7-C8-C9 -175°; C7-C8-C9-O10 57°; C8-C9-O10-H29 176°,5.25
4,H13-N1-C2-C3 179°; C6-C7-C8-C9 -176°; C7-C8-C9-O10 56°; C8-C9-O10-H29 61°,5.72
5,H13-N1-C2-C3 59°; C6-C7-C8-C9 65°; C7-C8-C9-O10 178°; C8-C9-O10-H29 60°,5.93